Computed bond dissociation enthalpy by substituent (isolated molecules, 298.15 K, ±2 kJ/mol):

| substituent | molecule | product | bond dissociation enthalpy (kJ/mol) |
| --- | --- | --- | --- |
| carbamoyl | C=CN1CCC(C(N)=O)CC1=O | C=CN1C[CH]C(C(N)=O)CC1=O + [H] | 419.8 |
| acetyl | C=CN1CCC(C(C)=O)CC1=O | C=CN1C[CH]C(C(C)=O)CC1=O + [H] | 417.5 |
| tert-butyl | C=CN1CCC(C(C)(C)C)CC1=O | C=CN1C[CH]C(C(C)(C)C)CC1=O + [H] | 414.4 |
| chloro | C=CN1CCC(Cl)CC1=O | C=CN1C[CH]C(Cl)CC1=O + [H] | 413.5 |
| mercapto | C=CN1CCC(S)CC1=O | C=CN1C[CH]C(S)CC1=O + [H] | 411.6 |
| bromo | C=CN1CCC(Br)CC1=O | C=CN1C[CH]C(Br)CC1=O + [H] | 404.8 |
| isopropyl | C=CN1CCC(C(C)C)CC1=O | C=CN1C[CH]C(C(C)C)CC1=O + [H] | 415.4 |
| vinyl | C=CC1CCN(C=C)C(=O)C1 | C=CC1[CH]CN(C=C)C(=O)C1 + [H] | 417.5 |
| ethynyl | C#CC1CCN(C=C)C(=O)C1 | C#CC1[CH]CN(C=C)C(=O)C1 + [H] | 420.2 |
| hydroxy | C=CN1CCC(O)CC1=O | C=CN1C[CH]C(O)CC1=O + [H] | 421.5 |
| methylsulfonyl | C=CN1CCC(S(C)(=O)=O)CC1=O | C=CN1C[CH]C(S(C)(=O)=O)CC1=O + [H] | 418.3 |
| phenyl | C=CN1CCC(c2ccccc2)CC1=O | C=CN1C[CH]C(c2ccccc2)CC1=O + [H] | 416.1 |
| trifluoromethyl | C=CN1CCC(C(F)(F)F)CC1=O | C=CN1C[CH]C(C(F)(F)F)CC1=O + [H] | 420.4 |
| fluoro | C=CN1CCC(F)CC1=O | C=CN1C[CH]C(F)CC1=O + [H] | 421.5 |
| dimethylamino | C=CN1CCC(N(C)C)CC1=O | C=CN1C[CH]C(N(C)C)CC1=O + [H] | 417.3 |
| aminomethyl | C=CN1CCC(CN)CC1=O | C=CN1C[CH]C(CN)CC1=O + [H] | 416.6 |
| benzyl | C=CN1CCC(Cc2ccccc2)CC1=O | C=CN1C[CH]C(Cc2ccccc2)CC1=O + [H] | 417.6 |
| acetamido | C=CN1CCC(NC(C)=O)CC1=O | C=CN1C[CH]C(NC(C)=O)CC1=O + [H] | 421.5 |
| methoxy | C=CN1CCC(OC)CC1=O | C=CN1C[CH]C(OC)CC1=O + [H] | 419.9 |
| nitro | C=CN1CCC([N+](=O)[O-])CC1=O | C=CN1C[CH]C([N+](=O)[O-])CC1=O + [H] | 419.4 |